A relaxed molecule: calculated positions (Å); atoms in the order of the SMILES, hydrogens last

20
C6H9NO4
C -2.016 0.239 -2.017
O -2.860 -0.060 -0.896
C -2.260 -0.039 0.284
N -1.018 0.230 0.394
O -0.657 0.157 1.764
C 0.643 0.522 1.974
O 1.073 0.428 3.087
C 1.422 1.025 0.784
C 1.626 0.008 -0.333
C 1.818 -1.424 0.084
O 1.680 0.366 -1.486
H -2.661 0.185 -2.885
H -1.588 1.234 -1.909
H -1.207 -0.485 -2.085
H -2.908 -0.267 1.121
H 0.941 1.898 0.351
H 2.402 1.304 1.169
H 2.091 -2.026 -0.777
H 0.893 -1.803 0.520
H 2.587 -1.490 0.854

SMILES: CO/C=N/OC(=O)CC(C)=O